Computed enthalpies of isomers (isolated molecules, 298.15 K):

C9H6N2O2 (±2 kJ/mol):

isomer	relative enthalpy (kJ/mol)
O=C(O)c1nccc2ncccc12	0
O=C(O)c1cccc2nccnc12	4

C13H21NO2 (±1.1 kJ/mol):

isomer	relative enthalpy (kJ/mol)
O/N=C/[C@]12CC[C@@H]3CCC[C@H]3[C@@H]1CCOC2	0
O/N=C/[C@]12CC[C@H]3CCC[C@H]3[C@H]1CCOC2	13
O/N=C/[C@]12CC[C@H]3CCC[C@@H]3[C@H]1CCOC2	26
O/N=C\[C@]12CC[C@H]3CCC[C@@H]3[C@H]1CCOC2	34

C7H11FO3 (±0.9 kJ/mol):

isomer	relative enthalpy (kJ/mol)
COC[C@H](O)/C=C/C(=O)CF	0
COC[C@H](O)/C=C\C(=O)CF	3